Calculated interaction energies of C[SiH2]O and CNC(C)=O, H···O (isolated molecules, molecules kept rigid in the shapes that they have in contact, zero with the same shapes far apart, ±0.004 eV)

distance (Å),interaction energy (eV)
1.38,-0.156
1.58,-0.406
1.78,-0.460
1.98,-0.433
2.18,-0.378
2.48,-0.291
2.78,-0.219
3.28,-0.138
3.78,-0.090
4.78,-0.043
5.78,-0.024
7.78,-0.010